# Conformers of Nc1nc(S(=O)(=O)N[C@H]2[C@H]3CCC[C@@H]3C[C@@H]3CC[C@H]32)cs1, calculated (gas phase, atoms numbered as in the SMILES, hydrogens last, ±0.004 eV)

| conformer | shape | energy above the lowest (eV) |
| --- | --- | --- |
| 1 | H22-N1-C2-N3 152°; N3-C4-S5-O6 -50°; C4-S5-N8-C9 63°; S5-N8-C9-C10 119°; N8 on C9 axial; C11 on C10 equatorial; C13 on C14 equatorial; C17 on C16 equatorial; C18 on C19 equatorial | 0.000 |
| 2 | H22-N1-C2-N3 -153°; N3-C4-S5-O6 49°; C4-S5-N8-C9 67°; S5-N8-C9-C10 129°; N8 on C9 axial; C11 on C10 equatorial; C13 on C14 equatorial; C17 on C16 equatorial; C18 on C19 equatorial | 0.009 |
| 3 | H22-N1-C2-N3 16°; N3-C4-S5-O6 -175°; C4-S5-N8-C9 -66°; S5-N8-C9-C10 138°; N8 on C9 axial; C11 on C10 equatorial; C13 on C14 equatorial; C17 on C16 equatorial; C18 on C19 equatorial | 0.026 |
| 4 | H22-N1-C2-N3 20°; N3-C4-S5-O6 -49°; C4-S5-N8-C9 -70°; S5-N8-C9-C10 129°; N8 on C9 axial; C11 on C10 equatorial; C13 on C14 equatorial; C17 on C16 equatorial; C18 on C19 equatorial | 0.037 |